# Calculated bonds broken and formed (gas phase, 298.15 K, bond dissociation enthalpies in kJ/mol, ±3 kJ/mol)

CC(=O)Nc1cccc(S(=O)(=O)NCC(=O)O)c1 + hydrogen bromide, Br -> O=C(O)Br + CNS(=O)(=O)c1cccc(NC(C)=O)c1
Broken: C-C in CC(=O)Nc1cccc(S(=O)(=O)NCC(=O)O)c1 367.8, Br-H in hydrogen bromide, Br 364.7
Formed: C-Br in O=C(O)Br 287.7, C-H in CNS(=O)(=O)c1cccc(NC(C)=O)c1 400.5
ΔH = 732.5 - 688.2 = 44.3 kJ/mol

CC(=O)Nc1cccc(S(=O)(=O)NCCN)c1 + hydrogen, [H][H] -> NCCNS(=O)(=O)c1ccccc1 + acetamide, CC(N)=O
Broken: C-N in CC(=O)Nc1cccc(S(=O)(=O)NCCN)c1 466.9, H-H in hydrogen, [H][H] 435.4
Formed: C-H in NCCNS(=O)(=O)c1ccccc1 473.0, N-H in acetamide, CC(N)=O 466.9
ΔH = 902.3 - 939.9 = -37.6 kJ/mol